One bond to hydrogen stretched or pressed: calculated positions (Å) and forces (kcal/mol/Å, ±0.2); atoms in the order of the SMILES, hydrogens last

molecule,bond,relaxed length (Å),length (Å),"force on H, away from its neighbour (kcal/mol/Å)",energy above the relaxed shape (kcal/mol)
C=C/C=C\C(=O)c1ccncc1,C2–H15,1.080,0.950,154.7,8.8
CC(C)[C@H]1C=C1CC(=O)O,C3–H17,1.090,1.003,85.5,3.4
CS(=O)(=O)[C@H](NCc1ccccc1)C(=O)O,C13–H28,1.082,1.189,-63.5,3.8
C=C[C@H](CF)C[C@H](C=C)COC,C9–H24,1.080,0.993,89.8,3.6
NC[C@H](O)[C@@H](O)CCF,C7–H18,1.090,0.959,147.0,8.5
CN(/C=C/CO)Cc1ccc(C#N)cc1,C1–H16,1.088,0.958,147.6,8.5

C=C/C=C\C(=O)c1ccncc1

atom x y z Fx Fy Fz
C1 -2.480 -3.758 -0.167 -2.0 0.7 -0.3
C2 -1.566 -2.778 -0.171 -144.0 29.8 -26.5
C3 -1.948 -1.405 -0.436 -2.7 0.8 -0.5
C4 -1.150 -0.319 -0.472 -0.4 0.1 0.2
C5 0.315 -0.329 -0.278 0.1 0.3 -0.1
O6 0.994 -1.336 -0.374 -1.1 -0.9 0.3
C7 0.982 0.980 0.035 -0.3 -0.9 -0.2
C8 2.356 1.089 -0.155 0.3 1.0 0.1
C9 2.979 2.291 0.150 0.2 -0.7 -0.3
N10 2.338 3.358 0.638 -0.2 0.4 0.1
C11 1.025 3.237 0.832 -0.3 -0.9 -0.1
C12 0.303 2.083 0.542 -0.6 0.9 0.5
H13 -3.523 -3.552 -0.371 0.2 -0.4 0.3
H14 -2.205 -4.784 0.034 0.1 0.5 -0.2
H15 -0.649 -2.965 -0.005 149.2 -30.8 27.1
H16 -3.008 -1.244 -0.604 0.3 0.4 -0.2
H17 -1.608 0.643 -0.657 0.1 -0.4 0.0
H18 2.914 0.247 -0.535 0.2 -0.3 -0.1
H19 4.044 2.407 -0.001 0.1 0.0 0.1
H20 0.521 4.104 1.239 0.0 0.4 0.1
H21 -0.760 2.057 0.735 0.6 -0.1 -0.1

CC(C)[C@H]1C=C1CC(=O)O

atom x y z Fx Fy Fz
C1 -1.944 2.029 -0.180 0.8 0.3 0.4
C2 -0.733 1.109 -0.296 0.2 -1.3 1.3
C3 0.555 1.920 -0.382 2.4 -50.4 62.5
C4 -0.684 0.161 0.884 -0.3 0.1 0.0
C5 -1.495 -1.110 0.921 0.0 -0.3 0.0
C6 -0.218 -1.262 0.757 -0.1 -0.4 0.1
C7 0.949 -2.154 0.620 -0.3 0.2 0.0
C8 1.711 -1.929 -0.662 -0.5 0.2 -0.2
O9 1.396 -1.193 -1.557 0.2 -0.2 0.1
O10 2.828 -2.685 -0.692 0.2 0.2 -0.3
H11 -1.999 2.717 -1.023 -0.1 0.3 -0.3
H12 -2.871 1.458 -0.145 -0.4 -0.3 0.0
H13 -1.882 2.625 0.733 -0.2 -0.1 -0.2
H14 -0.825 0.504 -1.201 0.0 0.1 0.1
H15 1.417 1.269 -0.513 0.3 -1.2 1.4
H16 0.697 2.504 0.531 0.1 -1.5 0.8
H17 0.528 2.561 -1.153 -2.8 54.4 -65.9
H18 -0.507 0.673 1.833 0.1 0.0 0.0
H19 -2.472 -1.543 1.033 0.2 0.1 -0.1
H20 0.649 -3.203 0.650 0.0 0.1 -0.1
H21 1.647 -2.003 1.445 0.2 0.0 0.2
H22 3.256 -2.500 -1.538 0.0 -0.2 0.2

CS(=O)(=O)[C@H](NCc1ccccc1)C(=O)O

atom x y z Fx Fy Fz
C1 -0.098 -1.533 -3.431 -0.9 -0.3 0.0
S2 0.384 -1.959 -1.793 -0.6 1.0 -0.1
O3 1.746 -1.542 -1.607 0.7 0.1 0.2
O4 0.022 -3.324 -1.532 -0.1 -0.9 0.1
C5 -0.589 -0.966 -0.625 -0.1 0.0 -0.6
N6 -0.295 -1.431 0.714 0.0 -0.3 0.1
C7 0.884 -0.825 1.367 -0.3 -0.5 0.1
C8 0.728 0.667 1.460 -1.8 -2.4 1.3
C9 1.580 1.510 0.751 -0.8 1.3 0.6
C10 1.416 2.892 0.812 0.2 -0.8 0.0
C11 0.393 3.437 1.577 0.7 -0.7 -0.7
C12 -0.466 2.599 2.284 -2.6 -1.0 2.1
C13 -0.298 1.222 2.226 -35.8 -34.3 29.7
C14 -2.095 -1.018 -0.907 0.7 0.2 -0.6
O15 -2.559 -0.849 -2.001 -0.1 0.0 0.3
O16 -2.828 -1.217 0.181 -0.5 -0.3 0.3
H17 0.003 -0.459 -3.557 0.0 0.3 0.0
H18 -1.117 -1.854 -3.608 0.7 0.2 0.1
H19 0.614 -2.059 -4.063 0.2 -0.2 -0.2
H20 -0.268 0.070 -0.744 -0.1 -0.3 0.1
H21 -0.206 -2.444 0.701 0.2 0.5 0.1
H22 1.804 -1.068 0.837 0.4 -0.2 -0.2
H23 0.934 -1.263 2.364 0.0 0.4 -0.1
H24 2.369 1.079 0.148 0.2 -0.2 -0.2
H25 2.085 3.537 0.260 0.1 0.2 -0.1
H26 0.263 4.509 1.623 -0.2 0.2 0.2
H27 -1.262 3.021 2.881 0.5 -0.2 -0.3
H28 -1.031 0.507 2.831 39.2 38.0 -32.4
H29 -2.180 -1.306 0.910 0.1 0.1 0.1

C=C[C@H](CF)C[C@H](C=C)COC

atom x y z Fx Fy Fz
C1 -2.327 -2.227 0.991 1.2 0.6 0.4
C2 -1.164 -1.663 1.317 -1.0 -0.2 0.2
C3 0.063 -1.697 0.456 0.3 -0.3 -1.1
C4 1.109 -2.568 1.125 -0.1 -0.8 -0.4
F5 2.234 -2.673 0.311 -0.3 0.0 0.3
C6 0.618 -0.291 0.218 0.5 0.4 0.1
C7 -0.291 0.599 -0.618 -0.8 0.4 0.0
C8 -0.386 0.216 -2.070 0.7 -0.1 2.0
C9 0.404 -0.638 -2.720 11.2 14.4 84.3
C10 0.158 2.052 -0.536 1.0 -0.4 0.1
O11 0.024 2.503 0.793 -0.1 0.0 0.0
C12 0.457 3.836 0.931 -0.3 0.2 0.3
H13 -3.181 -2.178 1.650 -0.2 0.0 0.2
H14 -2.448 -2.747 0.050 -0.3 -0.1 -0.4
H15 -1.072 -1.137 2.263 0.0 -0.1 -0.1
H16 -0.194 -2.163 -0.499 0.1 0.2 0.4
H17 1.433 -2.137 2.073 0.1 0.1 0.4
H18 0.732 -3.576 1.293 0.2 0.4 -0.1
H19 1.600 -0.361 -0.254 -0.2 -0.1 0.1
H20 0.768 0.191 1.187 0.0 0.0 -0.1
H21 -1.301 0.565 -0.195 0.0 -0.1 0.0
H22 -1.166 0.723 -2.630 0.0 0.0 -0.2
H23 1.198 -1.181 -2.226 0.1 0.5 1.6
H24 0.279 -0.807 -3.691 -11.6 -15.0 -87.8
H25 1.206 2.132 -0.860 -0.4 0.1 0.1
H26 -0.445 2.676 -1.206 -0.3 0.1 -0.2
H27 -0.140 4.512 0.310 0.2 -0.1 0.0
H28 0.337 4.111 1.975 0.0 0.0 -0.2
H29 1.509 3.940 0.649 0.1 0.0 0.0

NC[C@H](O)[C@@H](O)CCF

atom x y z Fx Fy Fz
N1 0.838 2.153 -2.201 0.0 -0.2 0.1
C2 0.160 0.907 -1.841 -0.3 0.1 0.1
C3 0.134 0.794 -0.324 -0.4 -0.6 -0.3
O4 1.435 1.018 0.188 0.0 -0.1 0.3
C5 -0.293 -0.592 0.141 -2.7 0.2 -1.4
O6 0.675 -1.549 -0.256 -0.1 -0.3 0.2
C7 -0.526 -0.630 1.645 -118.6 -34.1 -65.7
C8 -0.986 -1.995 2.093 -2.7 -0.2 -1.7
F9 -1.217 -1.982 3.465 0.3 0.3 0.4
H10 0.213 2.943 -2.115 0.0 0.1 0.0
H11 1.161 2.132 -3.157 0.0 -0.1 0.0
H12 -0.860 0.827 -2.230 0.3 0.0 0.0
H13 0.740 0.074 -2.236 -0.1 0.2 -0.1
H14 -0.563 1.537 0.086 0.1 0.0 -0.1
H15 1.827 1.666 -0.415 0.1 0.0 0.1
H16 -1.216 -0.864 -0.378 0.2 0.0 -0.4
H17 1.527 -1.157 -0.035 0.5 0.2 0.0
H18 0.286 -0.395 2.098 124.6 35.7 69.3
H19 -1.284 0.108 1.913 -2.0 -0.6 -1.1
H20 -0.236 -2.755 1.888 0.1 0.0 0.1
H21 -1.923 -2.275 1.609 0.3 -0.7 0.2

CN(/C=C/CO)Cc1ccc(C#N)cc1

atom x y z Fx Fy Fz
C1 1.990 0.700 -0.695 -2.7 -65.0 124.2
N2 1.018 1.364 0.144 -0.2 -0.9 3.7
C3 0.918 0.934 1.454 -0.5 0.1 -0.4
C4 1.698 0.036 2.078 0.2 0.0 0.1
C5 1.556 -0.228 3.539 -0.5 0.1 0.1
O6 2.680 0.226 4.293 0.1 0.3 -0.1
C7 -0.221 1.739 -0.519 0.4 -0.9 -0.8
C8 -0.987 0.561 -1.079 0.2 0.7 0.4
C9 -1.606 -0.353 -0.223 0.5 0.4 0.2
C10 -2.271 -1.458 -0.728 -0.2 -0.3 -0.3
C11 -2.324 -1.663 -2.109 0.1 0.3 0.0
C12 -3.013 -2.805 -2.637 -0.9 -1.4 -0.7
N13 -3.569 -3.727 -3.065 0.8 1.3 0.6
C14 -1.712 -0.757 -2.975 0.1 0.0 0.8
C15 -1.047 0.345 -2.454 -0.3 -0.6 -0.1
H16 2.014 1.137 -1.547 3.3 67.5 -131.2
H17 1.758 -0.361 -0.851 0.4 -0.6 2.6
H18 2.975 0.777 -0.238 -0.5 -1.3 1.7
H19 0.129 1.428 2.013 0.1 0.1 0.1
H20 2.485 -0.487 1.553 -0.1 0.0 0.0
H21 0.634 0.233 3.911 0.3 0.0 0.0
H22 1.498 -1.296 3.743 0.1 0.0 -0.1
H23 2.858 1.127 4.015 0.0 -0.3 0.1
H24 -0.835 2.276 0.204 -0.2 0.3 0.3
H25 0.019 2.429 -1.328 -0.2 0.3 -0.3
H26 -1.562 -0.201 0.847 -0.1 -0.1 -0.1
H27 -2.750 -2.163 -0.065 -0.1 -0.2 0.1
H28 -1.759 -0.922 -4.041 0.0 0.0 -0.6
H29 -0.572 1.047 -3.126 0.1 0.2 -0.2